**Conformers, calculated (isolated molecules, atoms numbered as in the SMILES, hydrogens last, machine-learned potential, ±0.4 kJ/mol)**

CCOc1cnc(O)s1:

conformer: shape | relative energy (kJ/mol)
- 1: C1-C2-O3-C4 180°; C2-O3-C4-C5 -1°; N6-C7-O8-H16 0° | 0.00
- 2: C1-C2-O3-C4 -66°; C2-O3-C4-C5 122°; N6-C7-O8-H16 0° | 4.14
- 3: C1-C2-O3-C4 -79°; C2-O3-C4-C5 -3°; N6-C7-O8-H16 0° | 5.09
- 4: C1-C2-O3-C4 180°; C2-O3-C4-C5 180°; N6-C7-O8-H16 0° | 6.99

CCOc1cnc(S)o1:

- 1: C1-C2-O3-C4 -180°; C2-O3-C4-C5 0°; N6-C7-S8-H16 1° | 0.00
- 2: C1-C2-O3-C4 -179°; C2-O3-C4-C5 0°; N6-C7-S8-H16 -176° | 1.98
- 3: C1-C2-O3-C4 -178°; C2-O3-C4-C5 122°; N6-C7-S8-H16 -2° | 3.77
- 4: C1-C2-O3-C4 -79°; C2-O3-C4-C5 -3°; N6-C7-S8-H16 -1° | 4.16
- 5: C1-C2-O3-C4 79°; C2-O3-C4-C5 3°; N6-C7-S8-H16 -176° | 6.09

CCOc1cnc([N+](=O)[O-])cc1C:

- 1: C1-C2-O3-C4 -180°; C2-O3-C4-C5 0°; N6-C7-N8-O9 -1° | 0.00
- 2: C1-C2-O3-C4 -78°; C2-O3-C4-C5 -4°; N6-C7-N8-O9 176° | 4.72

CCOc1cnc2cncnc2c1:

- 1: C1-C2-O3-C4 -180°; C2-O3-C4-C5 -180° | 0.00
- 2: C1-C2-O3-C4 -79°; C2-O3-C4-C5 179° | 4.63
- 3: C1-C2-O3-C4 180°; C2-O3-C4-C5 0° | 10.33
- 4: C1-C2-O3-C4 -76°; C2-O3-C4-C5 -6° | 14.48

CCOc1cncc(C(=O)OC)c1:

- 1: C1-C2-O3-C4 180°; C2-O3-C4-C5 -180°; C7-C8-C9-O10 -180°; C8-C9-O11-C12 -180° | 0.00
- 2: C1-C2-O3-C4 180°; C2-O3-C4-C5 -180°; C7-C8-C9-O10 0°; C8-C9-O11-C12 -180° | 2.76
- 3: C1-C2-O3-C4 179°; C2-O3-C4-C5 0°; C7-C8-C9-O10 179°; C8-C9-O11-C12 180° | 3.12
- 4: C1-C2-O3-C4 180°; C2-O3-C4-C5 0°; C7-C8-C9-O10 0°; C8-C9-O11-C12 -180° | 4.01
- 5: C1-C2-O3-C4 -79°; C2-O3-C4-C5 179°; C7-C8-C9-O10 -178°; C8-C9-O11-C12 -180° | 4.42

CCOc1cncc(C(C)=O)c1CN:

- 1: C1-C2-O3-C4 -179°; C2-O3-C4-C5 -2°; C7-C8-C9-C10 26°; C8-C12-C13-N14 -89°; C12-C13-N14-H27 63° | 0.00
- 2: C1-C2-O3-C4 -179°; C2-O3-C4-C5 -2°; C7-C8-C9-C10 -25°; C8-C12-C13-N14 87°; C12-C13-N14-H27 -78°; hydrogen bond N14-H···O11 2.28 Å | 3.81
- 3: C1-C2-O3-C4 -175°; C2-O3-C4-C5 -96°; C7-C8-C9-C10 -23°; C8-C12-C13-N14 87°; C12-C13-N14-H27 -75°; hydrogen bond N14-H···O11 2.24 Å | 5.97
- 4: C1-C2-O3-C4 -75°; C2-O3-C4-C5 -9°; C7-C8-C9-C10 -26°; C8-C12-C13-N14 88°; C12-C13-N14-H27 -78°; hydrogen bond N14-H···O11 2.29 Å | 8.53